Computed conformers of CC#C/C=N/OC(=O)Cc1ccc([N+](=O)[O-])cc1 (gas phase, atoms numbered as in the SMILES, hydrogens last, machine-learned potential, ±0.004 eV)

| conformer | shape | ΔE (eV) |
| --- | --- | --- |
| 1 | C4-N5-O6-C7 174°; N5-O6-C7-O8 180°; O6-C7-C9-C10 -78°; C7-C9-C10-C11 117°; C12-C13-N14-O15 0° | 0.000 |
| 2 | C4-N5-O6-C7 -174°; N5-O6-C7-O8 -179°; O6-C7-C9-C10 78°; C7-C9-C10-C11 63°; C12-C13-N14-O15 -178° | 0.000 |
| 3 | C4-N5-O6-C7 174°; N5-O6-C7-O8 179°; O6-C7-C9-C10 -77°; C7-C9-C10-C11 119°; C12-C13-N14-O15 -179° | 0.000 |
| 4 | C4-N5-O6-C7 174°; N5-O6-C7-O8 179°; O6-C7-C9-C10 -77°; C7-C9-C10-C11 117°; C12-C13-N14-O15 -2° | 0.001 |
| 5 | C4-N5-O6-C7 173°; N5-O6-C7-O8 179°; O6-C7-C9-C10 -74°; C7-C9-C10-C11 -58°; C12-C13-N14-O15 1° | 0.001 |